Calculated length of the C=O bond by substituent (gas phase)

substituent: molecule, length of the C=O bond (Å)
- methylsulfonyl: CS(=O)(=O)COC(=O)OCN, 1.199
- fluoro: NCOC(=O)OCF, 1.200
- H: COC(=O)OCN, 1.205
- 4-aminophenyl: NCOC(=O)OCc1ccc(N)cc1, 1.208
- propargyl: C#CCCOC(=O)OCN, 1.205
- allyl: C=CCCOC(=O)OCN, 1.206
- vinyl: C=CCOC(=O)OCN, 1.205